Isomers, computed (gas phase, 298.15 K)

**C11H13FO3 (±3 kJ/mol)**

isomer: relative enthalpy (kJ/mol)
CC(=O)CC(O)(O)Cc1ccc(F)cc1: 0
CC(=O)OC[C@@H](CO)c1ccc(F)cc1: 17
O=C(OCCF)OCCc1ccccc1: 24
COC(=O)[C@@H](CO)Cc1ccc(F)cc1: 27
COC[C@@H](Cc1ccc(F)cc1)C(=O)O: 35
CC(=O)[C@@H](O)[C@H](O)Cc1ccc(F)cc1: 36
O=C(CCO)C[C@@H](O)c1ccc(F)cc1: 58
COc1ccc(CC(=O)C[C@@H](O)F)cc1: 60
CO[C@@](O)(Cc1ccc(F)cc1)C(C)=O: 63
C[C@@H](COc1ccccc1)OC(=O)CF: 70
COCCC(=O)OCc1ccc(F)cc1: 76
CO[C@@](O)(Cc1ccc(F)cc1)[C@@H]1CO1: 180

**C12H24N4O2 (±1.2 kJ/mol)**

OC[C@@]1(O)CC[C@@H](/N=N/[C@H]2CCCCN2)CCN1: 0
OC[C@@]1(O)CC[C@@H](/N=N/[C@@H]2CCCCN2)CCN1: 7

**C15H21N3O4 (±1.3 kJ/mol)**

CC(=O)N[C@@H](C)c1cnc(OC(=O)[C@@]23CC[C@@H]2CCNC3)o1: 0
CC(=O)N[C@@H](C)c1cnc(OC(=O)[C@]23CC[C@H]2CCNC3)o1: 2
CC(=O)N[C@@H](C)c1cnc(OC(=O)[C@]23CC[C@@H]2CCNC3)o1: 39
CC(=O)N[C@@H](C)c1cnc(OC(=O)[C@@]23CC[C@H]2CCNC3)o1: 42